# Bonds broken and formed (calculated, isolated molecules, 298.15 K, bond dissociation enthalpies in kJ/mol, ±2 kJ/mol)

NCOCC(=O)O + C → CC(N)OCC(=O)O + [H][H]: ΔH 33.8 kJ/mol
  broken: C-H in NCOCC(=O)O 401.4, C-H in C 438.0
  formed: C-C in CC(N)OCC(=O)O 370.2, H-H in [H][H] 435.4

CC(C=O)=CCCl + C → CC(C=O)=CC(C)Cl + [H][H]: ΔH 38.5 kJ/mol
  broken: C-H in CC(C=O)=CCCl 335.7, C-H in C 438.0
  formed: C-C in CC(C=O)=CC(C)Cl 299.8, H-H in [H][H] 435.4

C=C(O)CCN + [H][H] → O + C=CCCN: ΔH -42.3 kJ/mol
  broken: O-C in C=C(O)CCN 468.9, H-H in [H][H] 435.4
  formed: O-H in O 496.4, C-H in C=CCCN 450.2

COc1ccc(N)s1 + S → NS + COc1cccs1: ΔH 43.6 kJ/mol
  broken: N-C in COc1ccc(N)s1 434.9, S-H in S 380.5
  formed: N-S in NS 278.6, C-H in COc1cccs1 493.2

CC(=O)OC(C)(N)C#N + C → CC(=O)OC(C)(C)N + C#N: ΔH 4.9 kJ/mol
  broken: C-C in CC(=O)OC(C)(N)C#N 461.5, C-H in C 438.0
  formed: C-C in CC(=O)OC(C)(C)N 366.3, C-H in C#N 528.3

CN1CCOC(C=O)C1 + Cl → CN1CC(Cl)OC(C=O)C1 + [H][H]: ΔH 51.4 kJ/mol
  broken: C-H in CN1CCOC(C=O)C1 408.3, Cl-H in Cl 431.1
  formed: C-Cl in CN1CC(Cl)OC(C=O)C1 352.6, H-H in [H][H] 435.4